## Reaction enthalpies from bond strengths, computed (isolated molecules, 298.15 K, bond dissociation enthalpies in kcal/mol, ±0.6 kcal/mol)

Nc1cc2cccc(C3CC3)c2[nH]1 + water (O) -> hydroxycyclopropane (OC1CC1) + Nc1cc2ccccc2[nH]1; broken C-C in Nc1cc2cccc(C3CC3)c2[nH]1 113.8, O-H in water (O) 118.6; formed C-O in hydroxycyclopropane (OC1CC1) 102.7, C-H in Nc1cc2ccccc2[nH]1 113.3; ΔH 232.4 - 216.0 = 16.4 kcal/mol

Nc1cc2cccc(N)c2[nH]1 + ammonia (N) -> hydrazine (NN) + Nc1cccc2cc[nH]c12; broken N-C in Nc1cc2cccc(N)c2[nH]1 109.0, N-H in ammonia (N) 107.2; formed N-N in hydrazine (NN) 65.4, C-H in Nc1cccc2cc[nH]c12 118.9; ΔH 216.2 - 184.3 = 31.9 kcal/mol

Nc1cc2cccc([N+](=O)[O-])c2[nH]1 + ammonia (N) -> Nc1cc2cccc(N)c2[nH]1 + O=[NH+][O-]; broken C-N in Nc1cc2cccc([N+](=O)[O-])c2[nH]1 78.7, N-H in ammonia (N) 107.2; formed C-N in Nc1cc2cccc(N)c2[nH]1 103.1, N-H in O=[NH+][O-] 70.4; ΔH 185.9 - 173.5 = 12.4 kcal/mol

Nc1cc2ccccc2[nH]1 + chloromethane (CCl) -> methane (C) + Nc1cc2cc(Cl)ccc2[nH]1; broken H-C in Nc1cc2ccccc2[nH]1 112.9, C-Cl in chloromethane (CCl) 83.6; formed H-C in methane (C) 104.7, C-Cl in Nc1cc2cc(Cl)ccc2[nH]1 97.4; ΔH 196.5 - 202.1 = -5.6 kcal/mol